Computed reaction enthalpies from bond strengths (gas phase, 298.15 K, bond dissociation enthalpies in kcal/mol, from a machine-learned potential, ±0.5 kcal/mol):

O=Cc1cc(C(=O)O)ccn1 + N → NC=O + O=C(O)c1ccncc1; broken C-C in O=Cc1cc(C(=O)O)ccn1 93.9, N-H in N 107.2; formed C-N in NC=O 99.4, C-H in O=C(O)c1ccncc1 107.8; ΔH 201.1 - 207.2 = -6.1 kcal/mol

O=Cc1cc(Cc2ccccc2)ccn1 + C → Cc1ccccc1 + Cc1ccnc(C=O)c1; broken C-C in O=Cc1cc(Cc2ccccc2)ccn1 91.8, C-H in C 104.7; formed C-C in Cc1ccccc1 103.0, C-H in Cc1ccnc(C=O)c1 91.0; ΔH 196.5 - 194.0 = 2.5 kcal/mol

O=Cc1cc(F)ccn1 + F → FF + O=Cc1ccccn1; broken F-C in O=Cc1cc(F)ccn1 126.0, F-H in F 136.3; formed F-F in FF 38.3, C-H in O=Cc1ccccn1 112.3; ΔH 262.3 - 150.6 = 111.7 kcal/mol

O=Cc1cc(S)ccn1 + CCl → CSc1ccnc(C=O)c1 + Cl; broken S-H in O=Cc1cc(S)ccn1 85.1, C-Cl in CCl 83.6; formed S-C in CSc1ccnc(C=O)c1 72.8, H-Cl in Cl 103.0; ΔH 168.7 - 175.8 = -7.1 kcal/mol